Computed deprotonation enthalpies (isolated molecules, 298.15 K, ±2 kJ/mol)

**CC(=O)c1cnc2ccnnc2c1**

| ion formed | atom | deprotonation enthalpy (kJ/mol) |
| --- | --- | --- |
| [CH2-]C(=O)c1cnc2ccnnc2c1 | C | 1462.2 |

**CC(=O)C1CCCC(C=O)C1**

| ion formed | atom | deprotonation enthalpy (kJ/mol) |
| --- | --- | --- |
| CC(=O)C1CCC[C-](C=O)C1 | C | 1481.8 |
| [CH2-]C(=O)C1CCCC(C=O)C1 | C | 1506.8 |
| CC(=O)[C-]1CCCC(C=O)C1 | C | 1511.7 |

**CC(OS(C)(=O)=O)C1CCC1**

| ion formed | atom | deprotonation enthalpy (kJ/mol) |
| --- | --- | --- |
| [CH2-]S(=O)(=O)OC(C)C1CCC1 | C | 1516.6 |